## Computed bonds broken and formed (isolated molecules, 298.15 K, bond dissociation enthalpies in kcal/mol, machine-learned potential, ±0.5 kcal/mol)

NCCCCCCC=O + N -> NCCCCCN + CC=O; broken C-C in NCCCCCCC=O 82.7, N-H in N 107.2; formed C-N in NCCCCCN 85.4, C-H in CC=O 95.3; ΔH 189.9 - 180.7 = 9.2 kcal/mol